Reaction enthalpies from bond strengths, calculated (gas phase, 298.15 K, bond dissociation enthalpies in kJ/mol, ±3 kJ/mol)

Cc1cc2ccc(C(C)C)cc2o1 + CCl → CCc1cc2ccc(C(C)C)cc2o1 + Cl: ΔH -30 kJ/mol
  broken: C-H in Cc1cc2ccc(C(C)C)cc2o1 362, C-Cl in CCl 350
  formed: C-C in CCc1cc2ccc(C(C)C)cc2o1 311, H-Cl in Cl 431